# Torsional energies (computed, gas phase, the rest relaxed at each angle, atoms numbered as in the SMILES, hydrogens last, machine-learned potential, ±0.4 kJ/mol)

## COC(C)=C=O

C1-O2-C3-C4 angle (degrees)	relative energy (kJ/mol)
-120	3
-60	2
0	21
60	2
120	3
180	0

## CC(=O)CCCl

C1-C2-C4-C5 angle (degrees)	relative energy (kJ/mol)
-120	7
-60	10
0	14
60	10
120	7
180	0

## CC=C=CCC

C3-C4-C5-C6 angle (degrees)	relative energy (kJ/mol)
-120	1
-60	7
0	0
60	7
120	1
180	9

## Oc1cnc[nH]1

H7-O1-C2-C3 angle (degrees)	relative energy (kJ/mol)
-120	8
-60	3
0	0
60	3
120	8
180	15

## COC(=O)C#[N+][O-]

C1-O2-C3-O4 angle (degrees)	relative energy (kJ/mol)
-120	43
-60	38
0	0
60	38
120	43
180	21

## C[C@@H](N)N(C)C

C1-C2-N4-C5 angle (degrees)	relative energy (kJ/mol)
-120	39
-60	2
0	19
60	3
120	20
180	1